Reaction enthalpies from bond strengths (calculated, isolated molecules, 298.15 K, bond dissociation enthalpies in kJ/mol, machine-learned potential, ±2 kJ/mol)

CC(=O)C(=O)[N+](=O)[O-] + CCl → C[N+](=O)[O-] + CC(=O)C(=O)Cl
Broken: N-C in CC(=O)C(=O)[N+](=O)[O-] 186.8, C-Cl in CCl 349.7
Formed: N-C in C[N+](=O)[O-] 253.2, C-Cl in CC(=O)C(=O)Cl 336.0
ΔH = 536.5 - 589.2 = -52.7 kJ/mol

CC(=O)CC(=O)C(=O)CN + Cl → CC(=O)CC(=O)Cl + NCC=O
Broken: C-C in CC(=O)CC(=O)C(=O)CN 311.2, Cl-H in Cl 431.1
Formed: C-Cl in CC(=O)CC(=O)Cl 347.3, C-H in NCC=O 371.8
ΔH = 742.3 - 719.1 = 23.2 kJ/mol

CC(=O)CC(=O)C(=O)c1ccc(C)cc1 + F → CC(=O)CC(=O)F + Cc1ccc(C=O)cc1
Broken: C-C in CC(=O)CC(=O)C(=O)c1ccc(C)cc1 310.3, F-H in F 570.3
Formed: C-F in CC(=O)CC(=O)F 503.3, C-H in Cc1ccc(C=O)cc1 379.9
ΔH = 880.6 - 883.2 = -2.6 kJ/mol